Computed torsional profiles of CC(=O)/C=C/C(C)=O (gas phase, the rest relaxed at each angle, atoms numbered as in the SMILES, hydrogens last, machine-learned potential, ±0.4 kJ/mol)

| C1-C2-C4-C5 angle (degrees) | energy (kJ/mol) |
| --- | --- |
| 0 | 1.6 |
| 60 | 13.2 |
| 120 | 11.3 |
| 180 | 0.0 |
| 240 | 11.3 |
| 300 | 13.2 |